One bond to hydrogen stretched or pressed, calculated positions (Å) and forces (eV/Å, ±0.009). Atoms in the order of the SMILES, hydrogens last

molecule	bond	relaxed length (Å)	length (Å)	force on H, away from its neighbour (eV/Å)	energy above the relaxed shape (eV)
CC[S@@](C)=O	C1–H6	1.088	1.305	-4.022	0.537
N#CC/N=C\C=C/CO	O9–H17	0.964	1.061	-3.405	0.185

# CC[S@@](C)=O

atom	x (Å)	y (Å)	z (Å)	Fx (eV/Å)	Fy (eV/Å)	Fz (eV/Å)
C1	1.558	-1.191	0.329	-0.134	-1.598	-3.016
C2	0.672	0.041	0.300	0.025	-0.105	-0.194
S3	-1.017	-0.451	-0.106	-0.028	-0.047	-0.036
C4	-1.693	1.209	-0.190	0.003	0.003	0.026
O5	-0.981	-0.969	-1.496	-0.026	0.023	0.014
H6	1.502	-1.810	-0.819	0.148	1.911	3.536
H7	1.241	-1.882	1.109	-0.014	-0.092	-0.162
H8	2.592	-0.910	0.522	-0.008	-0.074	-0.172
H9	0.984	0.746	-0.471	0.009	0.005	0.008
H10	0.637	0.549	1.266	0.018	-0.033	0.023
H11	-1.148	1.772	-0.945	0.009	0.006	-0.013
H12	-2.736	1.111	-0.477	-0.007	0.001	-0.008
H13	-1.620	1.683	0.787	0.006	0.000	-0.005

# N#CC/N=C\C=C/CO

atom	x (Å)	y (Å)	z (Å)	Fx (eV/Å)	Fy (eV/Å)	Fz (eV/Å)
N1	0.693	-1.443	-1.900	0.027	-0.014	0.009
C2	-0.359	-1.023	-1.674	-0.045	0.021	0.006
C3	-1.670	-0.455	-1.347	0.021	-0.005	-0.022
N4	-1.554	0.975	-1.041	0.008	0.015	0.018
C5	-1.104	1.276	0.115	-0.006	-0.018	-0.012
C6	-0.706	0.328	1.188	0.052	0.012	-0.021
C7	0.549	-0.066	1.421	-0.050	0.028	0.003
C8	1.760	0.375	0.655	-0.043	-0.069	-0.067
O9	2.583	-0.717	0.302	-1.323	-1.622	-2.585
H10	-2.082	-1.032	-0.517	-0.004	-0.005	0.009
H11	-2.321	-0.572	-2.210	0.004	0.002	0.007
H12	-1.035	2.341	0.325	0.004	-0.010	-0.003
H13	-1.507	-0.035	1.823	-0.030	-0.017	0.021
H14	0.741	-0.762	2.229	0.005	-0.004	-0.006
H15	2.370	1.016	1.293	0.022	0.006	0.015
H16	1.472	0.960	-0.223	-0.018	0.028	-0.014
H17	2.128	-1.211	-0.519	1.377	1.653	2.641